**Conformers, computed (isolated molecules, atoms numbered as in the SMILES, hydrogens last, machine-learned potential, ±0.1 kcal/mol)**

C[C@H]([C@@H]1CCCN1)N(/C=N\O)S(=O)(=O)c1cc2nonc2nn1:

conformer	shape	energy above the lowest (kcal/mol)
1	C1-C2-C3-C4 70°; C1-C2-N8-C9 48°; C2-N8-C9-N10 -138°; C9-N10-O11-H37 180°; C2-N8-S12-O13 -151°	0.00
2	C1-C2-C3-C4 -173°; C1-C2-N8-C9 64°; C2-N8-C9-N10 -130°; C9-N10-O11-H37 179°; C2-N8-S12-O13 -22°	2.21
3	C1-C2-C3-C4 84°; C1-C2-N8-C9 -116°; C2-N8-C9-N10 -47°; C9-N10-O11-H37 -177°; C2-N8-S12-O13 169°; hydrogen bond N7-H···O14 2.15 Å	2.52
4	C1-C2-C3-C4 167°; C1-C2-N8-C9 -117°; C2-N8-C9-N10 43°; C9-N10-O11-H37 176°; C2-N8-S12-O13 -28°	3.14

C[C@H](C1C[C@H]2CCCCC[C@@H]2C1)[C@H]1CCCNC1:

conformer	shape	energy above the lowest (kcal/mol)
1	C1-C2-C3-C4 176°; C1-C2-C13-C14 -67°; C2 on C13 equatorial	0.00
2	C1-C2-C3-C4 81°; C1-C2-C13-C14 -58°; C2 on C13 equatorial	2.17
3	C1-C2-C3-C4 -47°; C1-C2-C13-C14 -59°; C2 on C13 equatorial	3.16
4	C1-C2-C3-C4 -49°; C1-C2-C13-C14 78°; C2 on C13 equatorial	4.63
5	C1-C2-C3-C4 160°; C1-C2-C13-C14 -174°; C2 on C13 axial	6.19

C[C@H]([C@H]1CCCO1)[C@@H]1SCc2cnc(S(C)(=O)=O)nc2N1C:

conformer	shape	energy above the lowest (kcal/mol)
1	C1-C2-C3-C4 61°; C1-C2-C8-S9 62°; N13-C14-S15-C16 8°	0.00
2	C1-C2-C3-C4 52°; C1-C2-C8-S9 -75°; N13-C14-S15-C16 8°	0.72
3	C1-C2-C3-C4 158°; C1-C2-C8-S9 -61°; N13-C14-S15-C16 3°	1.13
4	C1-C2-C3-C4 -56°; C1-C2-C8-S9 -55°; N13-C14-S15-C16 1°	1.66
5	C1-C2-C3-C4 60°; C1-C2-C8-S9 62°; N13-C14-S15-C16 164°	1.75

C[C@H]([C@@H]1CCCO1)[C@H]1SCc2cnc(S(C)(=O)=O)nc2N1C:

conformer	shape	energy above the lowest (kcal/mol)
1	C1-C2-C3-C4 57°; C1-C2-C8-S9 -170°; N13-C14-S15-C16 -4°	0.00
2	C1-C2-C3-C4 77°; C1-C2-C8-S9 58°; N13-C14-S15-C16 -2°	0.90
3	C1-C2-C3-C4 57°; C1-C2-C8-S9 -168°; N13-C14-S15-C16 -167°	1.57
4	C1-C2-C3-C4 -84°; C1-C2-C8-S9 170°; N13-C14-S15-C16 2°	2.36
5	C1-C2-C3-C4 -80°; C1-C2-C8-S9 172°; N13-C14-S15-C16 -170°	3.64

C[C@@H]([C@H]1CCCO1)[C@H]1SCc2cnc(S(C)(=O)=O)nc2N1C:

conformer	shape	energy above the lowest (kcal/mol)
1	C1-C2-C3-C4 -58°; C1-C2-C8-S9 57°; N13-C14-S15-C16 -4°	0.00
2	C1-C2-C3-C4 -58°; C1-C2-C8-S9 58°; N13-C14-S15-C16 -5°	0.01
3	C1-C2-C3-C4 -59°; C1-C2-C8-S9 57°; N13-C14-S15-C16 -11°	0.04
4	C1-C2-C3-C4 -57°; C1-C2-C8-S9 58°; N13-C14-S15-C16 -170°	1.52

C[C@H]([C@H]1CCCO1)N(N)[C@H]1CC[C@@H]2NCN[C@H]12:

conformer	shape	energy above the lowest (kcal/mol)
1	C1-C2-C3-C4 -46°; C1-C2-N8-N9 54°; C2-N8-N9-H29 -89°; C2-N8-C10-C11 -175°	0.00
2	C1-C2-C3-C4 -172°; C1-C2-N8-N9 49°; C2-N8-N9-H29 -82°; C2-N8-C10-C11 -178°	0.71
3	C1-C2-C3-C4 -62°; C1-C2-N8-N9 -61°; C2-N8-N9-H29 79°; C2-N8-C10-C11 62°	0.91
4	C1-C2-C3-C4 58°; C1-C2-N8-N9 67°; C2-N8-N9-H29 -70°; C2-N8-C10-C11 52°	1.74
5	C1-C2-C3-C4 54°; C1-C2-N8-N9 -156°; C2-N8-N9-H29 -157°; C2-N8-C10-C11 84°; hydrogen bond N9-H···O7 1.91 Å	2.62